Acidities (computed, gas phase, 298.15 K, ±1.9 kJ/mol)

c1nc2c([nH]1)CCC2

ion formed: atom | deprotonation enthalpy (kJ/mol)
- c1nc2c([n-]1)CCC2: N | 1461.4

CSc1cc(S)[nH]n1

- CSc1cc([S-])[nH]n1: S | 1377.1
- CSc1cc(S)[n-]n1: N | 1434.7

NC(O)C(O)C=O

- NC([O-])C(O)C=O: O | 1479.4
- NC(O)[C-](O)C=O: C | 1483.9
- NC(O)C([O-])C=O: O | 1487.4
- [NH-]C(O)C(O)C=O: N | 1528.8